Isomers of C13H15NS, computed (isolated molecules, 298.15 K, from a machine-learned potential, ±0.7 kcal/mol)

isomer,relative enthalpy (kcal/mol)
N#Cc1ccc(CSCC2CCC2)cc1,24.1
NC[C@@H](Cc1ccccc1)c1cccs1,4.8
Nc1ccc(CCCc2cccs2)cc1,0.0